**Calculated conformers (isolated molecules, atoms numbered as in the SMILES, hydrogens last, machine-learned potential, ±0.4 kJ/mol)**

O=C(Nc1ccccc1)[C@@H]1NC[C@H]2CCCc3cncnc3[C@H]2N1:

conformer  shape                                                                                                                                                 ΔE (kJ/mol)
1          O1-C2-N3-C4 3°; C2-N3-C4-C5 175°; O1-C2-C10-N11 155°; C2 on C10 equatorial; C14 on C13 equatorial; C22 on C23 axial; hydrogen bond N3-H···N11 2.15 Å  0.00
2          O1-C2-N3-C4 1°; C2-N3-C4-C5 179°; O1-C2-C10-N11 -34°; hydrogen bond N3-H···N24 2.09 Å; hydrogen bond N24-H···N21 2.11 Å                               8.88
3          O1-C2-N3-C4 3°; C2-N3-C4-C5 -12°; O1-C2-C10-N11 -40°; C2 on C10 axial; C14 on C13 axial; C22 on C23 equatorial                                        14.97
4          O1-C2-N3-C4 1°; C2-N3-C4-C5 -1°; O1-C2-C10-N11 137°; hydrogen bond N24-H···O1 2.15 Å                                                                  15.39

O=C(Nc1ccccc1)[C@@H]1O[C@@]2(/C=N/O)CC[C@H]2CCS1:

conformer  shape                                                                                                                                  ΔE (kJ/mol)
1          O1-C2-N3-C4 -8°; C2-N3-C4-C5 -167°; O1-C2-C10-O11 163°; O11-C12-C13-N14 104°; C13-N14-O15-H30 178°; hydrogen bond N3-H···O11 2.10 Å    0.00
2          O1-C2-N3-C4 0°; C2-N3-C4-C5 172°; O1-C2-C10-O11 -146°; O11-C12-C13-N14 4°; C13-N14-O15-H30 175°; hydrogen bond N3-H···N14 1.98 Å       0.32
3          O1-C2-N3-C4 -2°; C2-N3-C4-C5 -3°; O1-C2-C10-O11 -149°; O11-C12-C13-N14 34°; C13-N14-O15-H30 174°; hydrogen bond N3-H···N14 2.03 Å      1.27
4          O1-C2-N3-C4 -4°; C2-N3-C4-C5 -171°; O1-C2-C10-O11 155°; O11-C12-C13-N14 -140°; C13-N14-O15-H30 -176°; hydrogen bond N3-H···O11 2.13 Å  6.59

O=C(Nc1ccccc1)[C@@H]1O[C@]2(/C=N/O)CC[C@@H]2CCS1:

conformer  shape                                                                                                                                 ΔE (kJ/mol)
1          O1-C2-N3-C4 4°; C2-N3-C4-C5 -10°; O1-C2-C10-O11 -174°; O11-C12-C13-N14 -1°; C13-N14-O15-H30 -178°; hydrogen bond N3-H···O11 2.02 Å    0.00
2          O1-C2-N3-C4 3°; C2-N3-C4-C5 167°; O1-C2-C10-O11 -160°; O11-C12-C13-N14 141°; C13-N14-O15-H30 178°; hydrogen bond N3-H···O11 2.04 Å    1.66
3          O1-C2-N3-C4 1°; C2-N3-C4-C5 -11°; O1-C2-C10-O11 -161°; O11-C12-C13-N14 -118°; C13-N14-O15-H30 -179°; hydrogen bond N3-H···O11 2.03 Å  2.77
4          O1-C2-N3-C4 -1°; C2-N3-C4-C5 -4°; O1-C2-C10-O11 -28°; O11-C12-C13-N14 133°; C13-N14-O15-H30 -180°                                     5.83

O=C(NC(F)F)[C@H]1SCO[C@H]1C(=O)Nc1ccccc1:

conformer  shape                                                                                                                                                                 ΔE (kJ/mol)
1          O1-C2-N3-C4 -10°; C2-N3-C4-F5 153°; O1-C2-C7-S8 -22°; O10-C11-C12-O13 -178°; C11-C12-N14-C15 178°; hydrogen bond N3-H···O13 2.19 Å; hydrogen bond N14-H···O10 2.05 Å  0.00
2          O1-C2-N3-C4 -1°; C2-N3-C4-F5 135°; O1-C2-C7-S8 103°; O10-C11-C12-O13 167°; C11-C12-N14-C15 180°; hydrogen bond N3-H···O10 2.22 Å; hydrogen bond N14-H···O10 2.11 Å    5.39
3          O1-C2-N3-C4 2°; C2-N3-C4-F5 -131°; O1-C2-C7-S8 -93°; O10-C11-C12-O13 175°; C11-C12-N14-C15 177°; hydrogen bond N14-H···O10 2.09 Å                                     7.45
4          O1-C2-N3-C4 1°; C2-N3-C4-F5 -123°; O1-C2-C7-S8 -89°; O10-C11-C12-O13 176°; C11-C12-N14-C15 176°; hydrogen bond N14-H···O10 2.09 Å                                     7.51
5          O1-C2-N3-C4 2°; C2-N3-C4-F5 -124°; O1-C2-C7-S8 -91°; O10-C11-C12-O13 174°; C11-C12-N14-C15 178°; hydrogen bond N14-H···O10 2.09 Å                                     7.53